**Bond strengths, calculated (isolated molecules, 298.15 K, some bonds left out, from a machine-learned potential, ±0.02 eV)**

FC(F)C1NCCCN1

bond	radicals formed	bond dissociation enthalpy (eV)
C-F	[F] + F[CH]C1NCCCN1	5.339
C-H	F[C](F)C1NCCCN1 + [H]	4.475
C-H	FC(F)C1NC[CH]CN1 + [H]	4.426
N-H	FC(F)C1[N]CCCN1 + [H]	4.195
C-H	FC(F)C1N[CH]CCN1 + [H]	3.991
C-H	FC(F)[C]1NCCCN1 + [H]	3.826
C-C	F[CH]F + [CH]1NCCCN1	3.774

FC(F)C1NCCCS1

bond	radicals formed	bond dissociation enthalpy (eV)
C-F	[F] + F[CH]C1NCCCS1	5.230
C-H	F[C](F)C1NCCCS1 + [H]	4.414
C-H	FC(F)C1NC[CH]CS1 + [H]	4.301
N-H	FC(F)C1[N]CCCS1 + [H]	4.136
C-H	FC(F)C1N[CH]CCS1 + [H]	4.069
C-H	FC(F)C1NCC[CH]S1 + [H]	4.050
C-H	FC(F)[C]1NCCCS1 + [H]	3.813
C-C	F[CH]F + [CH]1NCCCS1	3.650

FC(F)Cc1nnns1

bond	radicals formed	bond dissociation enthalpy (eV)
C-F	[F] + F[CH]Cc1nnns1	5.233
C-C	[CH2]C(F)F + [c]1nnns1	4.715
C-H	F[C](F)Cc1nnns1 + [H]	4.447
C-H	FC(F)[CH]c1nnns1 + [H]	4.024
C-C	F[CH]F + [CH2]c1nnns1	3.640

FC(F)Nc1cnon1

bond	radicals formed	bond dissociation enthalpy (eV)
C-H	FC(F)Nc1[c]non1 + [H]	5.205
C-F	[F] + F[CH]Nc1cnon1	5.195
C-N	[NH]C(F)F + [c]1cnon1	4.819
C-H	F[C](F)Nc1cnon1 + [H]	4.401
N-H	FC(F)[N]c1cnon1 + [H]	4.187
C-N	F[CH]F + [NH]c1cnon1	3.727

FC(F)OC1CCS1

bond	radicals formed	bond dissociation enthalpy (eV)
C-F	[F] + F[CH]OC1CCS1	5.378
C-H	F[C](F)OC1CCS1 + [H]	4.490
C-H	FC(F)OC1[CH]CS1 + [H]	4.384
C-H	FC(F)OC1C[CH]S1 + [H]	4.135
C-H	FC(F)O[C]1CCS1 + [H]	4.132
C-O	[O]C(F)F + [CH]1CCS1	3.883

FC(F)Oc1ncns1

bond	radicals formed	bond dissociation enthalpy (eV)
C-F	[F] + F[CH]Oc1ncns1	5.374
C-H	FC(F)Oc1n[c]ns1 + [H]	4.922
C-O	[O]C(F)F + [c]1ncns1	4.630
C-H	F[C](F)Oc1ncns1 + [H]	4.605
C-O	F[CH]F + [O]c1ncns1	3.305

FC(F)Sc1nnsn1

bond	radicals formed	bond dissociation enthalpy (eV)
C-F	[F] + F[CH]Sc1nnsn1	4.981
C-H	F[C](F)Sc1nnsn1 + [H]	4.345
C-S	FC(F)[S] + [c]1nnsn1	3.990
C-S	F[CH]F + [S]c1nnsn1	3.130

FC(F)c1cc[nH]c1

bond	radicals formed	bond dissociation enthalpy (eV)
C-H	FC(F)c1[c][nH]cc1 + [H]	5.215
C-H	FC(F)c1c[c][nH]c1 + [H]	5.211
C-H	FC(F)c1[c]c[nH]c1 + [H]	5.207
C-C	F[CH]F + [c]1cc[nH]c1	4.918
C-F	[F] + F[CH]c1cc[nH]c1	4.814
N-H	FC(F)C1=C[N]C=C1 + [H]	4.195
C-H	F[C](F)c1cc[nH]c1 + [H]	4.141